## Computed enthalpies of isomers of C6H8N2O2 (gas phase, 298.15 K, ±1.9 kJ/mol)

isomer: enthalpy above the lowest of these (kJ/mol)
C#CCCC(=O)O/N=C\N: 288
CO/C(CC#N)=N/CC=O: 141
COC(=O)C/C=N/CC#N: 97
CC(=O)OC/C=N/CC#N: 92
C#CCNC(=O)CC(N)=O: 91
CC(=O)OC/N=C/CC#N: 72
CC(=O)CC(=O)NCC#N: 12
CC(=O)CNC(=O)CC#N: 0